Calculated conformers (gas phase, atoms numbered as in the SMILES, hydrogens last, ±0.1 kcal/mol)

**CC(=O)CCC(=O)C[C@H](O)OC(C)=O**

conformer	shape	energy above the lowest (kcal/mol)
1	C1-C2-C4-C5 178°; C2-C4-C5-C6 63°; C4-C5-C6-O7 40°; C5-C6-C8-C9 161°; C6-C8-C9-O10 57°; hydrogen bond O10-H···O7 1.96 Å	0.00
2	C1-C2-C4-C5 -176°; C2-C4-C5-C6 -175°; C4-C5-C6-O7 2°; C5-C6-C8-C9 110°; C6-C8-C9-O10 -65°; hydrogen bond O10-H···O14 2.14 Å	1.24
3	C1-C2-C4-C5 -174°; C2-C4-C5-C6 -177°; C4-C5-C6-O7 -4°; C5-C6-C8-C9 151°; C6-C8-C9-O10 57°; hydrogen bond O10-H···O7 1.93 Å	2.38
4	C1-C2-C4-C5 168°; C2-C4-C5-C6 59°; C4-C5-C6-O7 -157°; C5-C6-C8-C9 86°; C6-C8-C9-O10 -66°; hydrogen bond O10-H···O14 2.11 Å	2.78
5	C1-C2-C4-C5 59°; C2-C4-C5-C6 53°; C4-C5-C6-O7 -119°; C5-C6-C8-C9 151°; C6-C8-C9-O10 -73°; hydrogen bond O10-H···O14 2.17 Å	3.70

**C[C@H]1C[C@@H]1/C=C/C(F)F**

conformer	shape	energy above the lowest (kcal/mol)
1	C3-C4-C5-C6 12°; C5-C6-C7-F8 120°	0.00
2	C3-C4-C5-C6 -83°; C5-C6-C7-F8 -120°	0.23
3	C3-C4-C5-C6 11°; C5-C6-C7-F8 -7°	0.97
4	C3-C4-C5-C6 -34°; C5-C6-C7-F8 -6°	1.14
5	C3-C4-C5-C6 -86°; C5-C6-C7-F8 9°	1.22

**C[C@H]1C[C@@H]1/C=C\C(F)F**

conformer	shape	energy above the lowest (kcal/mol)
1	C3-C4-C5-C6 148°; C5-C6-C7-F8 118°	0.00
2	C3-C4-C5-C6 -118°; C5-C6-C7-F8 -135°	1.60
3	C3-C4-C5-C6 45°; C5-C6-C7-F8 -108°	1.75
4	C3-C4-C5-C6 -36°; C5-C6-C7-F8 -121°	3.35

**N#Cc1ccc(C#CCB(O)O)cc1**

conformer	shape	energy above the lowest (kcal/mol)
1	C8-C9-B10-O11 -178°; C9-B10-O11-H19 -180°; C9-B10-O12-H20 0°	0.00
2	C8-C9-B10-O11 177°; C9-B10-O11-H19 0°; C9-B10-O12-H20 0°	2.70
3	C8-C9-B10-O11 -173°; C9-B10-O11-H19 -179°; C9-B10-O12-H20 179°	5.23
4	C8-C9-B10-O11 90°; C9-B10-O11-H19 0°; C9-B10-O12-H20 0°	5.39
5	C8-C9-B10-O11 -102°; C9-B10-O11-H19 179°; C9-B10-O12-H20 -178°	5.54

**N#CC[N@]1C[C@@H]1c1ccc(N)cc1**

conformer	shape	energy above the lowest (kcal/mol)
1	C2-C3-N4-C5 158°; C5-C6-C7-C8 -151°; C9-C10-N11-H21 157°	0.00
2	C2-C3-N4-C5 -84°; C5-C6-C7-C8 -155°; C9-C10-N11-H21 -157°	0.52
3	C2-C3-N4-C5 10°; C5-C6-C7-C8 30°; C9-C10-N11-H21 -157°	1.01

**COCNC(=O)[C@H](N)Cc1ccccc1**

conformer	shape	energy above the lowest (kcal/mol)
1	C1-O2-C3-N4 68°; O2-C3-N4-C5 -105°; C3-N4-C5-O6 -2°; N4-C5-C7-N8 -16°; C5-C7-N8-H23 -85°; hydrogen bond N4-H···N8 2.13 Å	0.00
2	C1-O2-C3-N4 -69°; O2-C3-N4-C5 101°; C3-N4-C5-O6 1°; N4-C5-C7-N8 -9°; C5-C7-N8-H23 155°; hydrogen bond N4-H···N8 2.13 Å	0.48
3	C1-O2-C3-N4 70°; O2-C3-N4-C5 -102°; C3-N4-C5-O6 -1°; N4-C5-C7-N8 -16°; C5-C7-N8-H23 162°; hydrogen bond N4-H···N8 2.14 Å	1.51
4	C1-O2-C3-N4 178°; O2-C3-N4-C5 -92°; C3-N4-C5-O6 -7°; N4-C5-C7-N8 -14°; C5-C7-N8-H23 155°; hydrogen bond N4-H···N8 2.12 Å	2.37